**Bond lengths and angles (calculated, isolated molecules, atoms numbered as in the SMILES, hydrogens last)**

**CC(C)OCc1ccccc1**

bond: length (Å)
C1-C2: 1.512
C2-C3: 1.519
C2-O4: 1.428
O4-C5: 1.412
C5-C6: 1.510
C6:C7: 1.391
C7:C8: 1.393
C8:C9: 1.389
C9:C10: 1.393
C10:C11: 1.389
C11:C6: 1.395
C1-H12: 1.089
C1-H13: 1.090
C1-H14: 1.088
C2-H15: 1.096
C3-H16: 1.090
C3-H17: 1.090
C3-H18: 1.089
C5-H19: 1.090
C5-H20: 1.095
C7-H21: 1.083
C8-H22: 1.081
C9-H23: 1.081
C10-H24: 1.081
C11-H25: 1.082

angle: value (degrees)
C1-C2-C3: 112.0
C1-C2-O4: 106.6
C3-C2-O4: 110.6
C2-O4-C5: 113.6
O4-C5-C6: 112.8
C5-C6-C7: 120.9
C5-C6-C11: 120.0
C7-C6-C11: 119.1
C6-C7-C8: 120.6
C7-C8-C9: 120.0
C8-C9-C10: 119.7
C9-C10-C11: 120.2
C10-C11-C6: 120.4

**N#CC[C@@H](C=O)[C@@H]1CO1**

bond: length (Å)
N1#C2: 1.156
C2-C3: 1.462
C3-C4: 1.529
C4-C5: 1.514
C5=O6: 1.207
C4-C7: 1.514
C7-C8: 1.461
C8-O9: 1.435
O9-C7: 1.426
C3-H10: 1.088
C3-H11: 1.089
C4-H12: 1.095
C5-H13: 1.099
C7-H14: 1.084
C8-H15: 1.084
C8-H16: 1.081

angle: value (degrees)
N1-C2-C3: 178.0
C2-C3-C4: 111.3
C3-C4-C5: 110.4
C3-C4-C7: 111.2
C5-C4-C7: 110.7
C4-C5-O6: 123.0
C4-C7-C8: 121.3
C4-C7-O9: 116.5
C8-C7-O9: 59.6
C7-C8-O9: 59.0
C8-O9-C7: 61.5

**N#CC[C@@H](C=O)[C@H]1CO1**

bond: length (Å)
N1#C2: 1.156
C2-C3: 1.462
C3-C4: 1.528
C4-C5: 1.513
C5=O6: 1.207
C4-C7: 1.509
C7-C8: 1.459
C8-O9: 1.434
O9-C7: 1.425
C3-H10: 1.090
C3-H11: 1.088
C4-H12: 1.094
C5-H13: 1.102
C7-H14: 1.086
C8-H15: 1.082
C8-H16: 1.081

angle: value (degrees)
N1-C2-C3: 177.8
C2-C3-C4: 111.0
C3-C4-C5: 110.6
C3-C4-C7: 112.2
C5-C4-C7: 109.1
C4-C5-O6: 123.6
C4-C7-C8: 121.0
C4-C7-O9: 115.4
C8-C7-O9: 59.6
C7-C8-O9: 59.0
C8-O9-C7: 61.4

**N#C[C@@]1(B(O)O)OCC[C@H]2CC[C@@](Br)(CCO)[C@@H]21**

bond: length (Å)
N1#C2: 1.157
C2-C3: 1.478
C3-B4: 1.617
B4-O5: 1.350
B4-O6: 1.354
C3-O7: 1.436
O7-C8: 1.429
C8-C9: 1.536
C9-C10: 1.524
C10-C11: 1.542
C11-C12: 1.545
C12-C13: 1.532
C13-Br14: 1.987
C13-C15: 1.517
C15-C16: 1.520
C16-O17: 1.418
C13-C18: 1.528
C18-C3: 1.553
C18-C10: 1.526
O5-H19: 0.963
O6-H20: 0.960
C8-H21: 1.086
C8-H22: 1.093
C9-H23: 1.092
C9-H24: 1.090
C10-H25: 1.090
C11-H26: 1.090
C11-H27: 1.088
C12-H28: 1.093
C12-H29: 1.087
C15-H30: 1.092
C15-H31: 1.094
C16-H32: 1.089
C16-H33: 1.092
O17-H34: 0.959
C18-H35: 1.099

angle: value (degrees)
N1-C2-C3: 178.2
C2-C3-B4: 108.3
C2-C3-O7: 108.6
C2-C3-C18: 108.2
B4-C3-O7: 104.0
B4-C3-C18: 118.6
O7-C3-C18: 108.8
C3-B4-O5: 119.3
C3-B4-O6: 118.5
O5-B4-O6: 122.0
C3-O7-C8: 113.2
O7-C8-C9: 111.1
C8-C9-C10: 108.9
C9-C10-C11: 117.2

**N#C[C@@]1(B(O)O)OCC[C@H]2CC[C@@](Br)(CCO)[C@H]21**

bond: length (Å)
N1#C2: 1.158
C2-C3: 1.479
C3-B4: 1.616
B4-O5: 1.354
B4-O6: 1.353
C3-O7: 1.429
O7-C8: 1.429
C8-C9: 1.512
C9-C10: 1.525
C10-C11: 1.538
C11-C12: 1.544
C12-C13: 1.539
C13-Br14: 1.994
C13-C15: 1.524
C15-C16: 1.514
C16-O17: 1.421
C13-C18: 1.542
C18-C3: 1.550
C18-C10: 1.535
O5-H19: 0.961
O6-H20: 0.960
C8-H21: 1.095
C8-H22: 1.087
C9-H23: 1.091
C9-H24: 1.092
C10-H25: 1.090
C11-H26: 1.091
C11-H27: 1.089
C12-H28: 1.085
C12-H29: 1.088
C15-H30: 1.092
C15-H31: 1.094
C16-H32: 1.091
C16-H33: 1.093
O17-H34: 0.958
C18-H35: 1.089

angle: value (degrees)
N1-C2-C3: 172.6
C2-C3-B4: 107.5
C2-C3-O7: 107.8
C2-C3-C18: 115.1
B4-C3-O7: 102.3
B4-C3-C18: 113.3
O7-C3-C18: 110.1
C3-B4-O5: 123.1
C3-B4-O6: 116.6
O5-B4-O6: 120.3
C3-O7-C8: 112.9
O7-C8-C9: 110.4
C8-C9-C10: 111.8
C9-C10-C11: 116.2

**N#Cc1ccc(CO/C=C/[N+](=O)[O-])cc1**

bond: length (Å)
N1#C2: 1.158
C2-C3: 1.435
C3:C4: 1.397
C4:C5: 1.386
C5:C6: 1.394
C6-C7: 1.506
C7-O8: 1.427
O8-C9: 1.336
C9=C10: 1.338
C10-N11: 1.443
N11=O12: 1.224
N11-O13: 1.225
C6:C14: 1.392
C14:C15: 1.388
C15:C3: 1.395
C4-H16: 1.080
C5-H17: 1.081
C7-H18: 1.088
C7-H19: 1.092
C9-H20: 1.080
C10-H21: 1.074
C14-H22: 1.082
C15-H23: 1.080

angle: value (degrees)
N1-C2-C3: 179.8
C2-C3-C4: 119.9
C2-C3-C15: 119.8
C4-C3-C15: 120.3
C3-C4-C5: 119.7
C4-C5-C6: 120.3
C5-C6-C7: 120.4
C5-C6-C14: 119.6
C7-C6-C14: 119.9
C6-C7-O8: 113.0
C7-O8-C9: 117.2
O8-C9-C10: 126.9
C9-C10-N11: 118.5
C10-N11-O12: 119.4